Effects of one substituent (computed, isolated molecules, 298.15 K, ±0.02 eV):

Bond dissociation enthalpy

substituent      molecule                  product                            bond dissociation enthalpy (eV)
formyl           CS(=O)(=O)CC(N)CC=O       CS(=O)(=O)CC(N)[CH]C=O + [H]       3.985
dimethylamino    CN(C)CC(N)CS(C)(=O)=O     CN(C)[CH]C(N)CS(C)(=O)=O + [H]     4.004
methylthio       CSCC(N)CS(C)(=O)=O        CS[CH]C(N)CS(C)(=O)=O + [H]        4.025
acetyl           CC(=O)CC(N)CS(C)(=O)=O    CC(=O)[CH]C(N)CS(C)(=O)=O + [H]    4.073
cyano            CS(=O)(=O)CC(N)CC#N       CS(=O)(=O)CC(N)[CH]C#N + [H]       4.087
cyclopropyl      CS(=O)(=O)CC(N)CC1CC1     CS(=O)(=O)CC(N)[CH]C1CC1 + [H]     4.217
bromo            CS(=O)(=O)CC(N)CBr        CS(=O)(=O)CC(N)[CH]Br + [H]        4.322
trifluoromethyl  CS(=O)(=O)CC(N)CC(F)(F)F  CS(=O)(=O)CC(N)[CH]C(F)(F)F + [H]  4.412

Deprotonation enthalpy

substituent     molecule                     product                         deprotonation enthalpy (eV)
methylsulfonyl  CC(=O)CNC(C(=O)O)S(C)(=O)=O  CC(=O)CNC(C(=O)[O-])S(C)(=O)=O  14.099
phenoxy         CC(=O)CNC(Oc1ccccc1)C(=O)O   CC(=O)CNC(Oc1ccccc1)C(=O)[O-]   14.213
2-hydroxyethyl  CC(=O)CNC(CCO)C(=O)O         CC(=O)CNC(CCO)C(=O)[O-]         14.315
acetoxy         CC(=O)CNC(OC(C)=O)C(=O)O     CC(=O)CNC(OC(C)=O)C(=O)[O-]     14.424
vinyl           C=CC(NCC(C)=O)C(=O)O         C=CC(NCC(C)=O)C(=O)[O-]         14.445
H               CC(=O)CNCC(=O)O              CC(=O)CNCC(=O)[O-]              14.576
tert-butyl      CC(=O)CNC(C(=O)O)C(C)(C)C    CC(=O)CNC(C(=O)[O-])C(C)(C)C    14.630

Imine formation with methylamine with CN

substituent                molecule                         product                               reaction enthalpy (eV)
H                          NC(=O)CCC=O                      CN=CCCC(N)=O + O                      -0.234
silyl                      NC(=O)CCC(=O)[SiH3]              CN=C([SiH3])CCC(N)=O + O              -0.210
carbamoyl                  NC(=O)CCC(=O)C(N)=O              CN=C(CCC(N)=O)C(N)=O + O              -0.165
methyl                     CC(=O)CCC(N)=O                   CN=C(C)CCC(N)=O + O                   -0.023
4-(trifluoromethyl)phenyl  NC(=O)CCC(=O)c1ccc(C(F)(F)F)cc1  CN=C(CCC(N)=O)c1ccc(C(F)(F)F)cc1 + O  -0.022
aminomethyl                NCC(=O)CCC(N)=O                  CN=C(CN)CCC(N)=O + O                  0.077
cyclopropyl                NC(=O)CCC(=O)C1CC1               CN=C(CCC(N)=O)C1CC1 + O               0.119